Calculated electron affinities of radicals (isolated molecules, 298.15 K, from a machine-learned potential, ±0.02 eV)

radical	anion	electron affinity (eV)
NCCC([O])=CS	NCCC([O-])=CS	1.779
CN(C)C1=C[N]c2ccccc21	CN(C)c1c[n-]c2ccccc12	1.914
NC(Cl)C(=O)N[CH]C(=O)O	NC(Cl)C(=O)N[CH-]C(=O)O	2.077
NCCC(O)=C[S]	NCCC(O)=C[S-]	2.126
N[C](Cl)C(=O)NCC(=O)O	N[C-](Cl)C(=O)NCC(=O)O	2.176
[CH2]S(=O)(=O)C1CC1C=CCl	[CH2-]S(=O)(=O)C1CC1C=CCl	2.423
CCC1=NC=C[N]1	CCc1ncc[n-]1	2.468
CS(=O)(=O)[C]1CC1C=CCl	CS(=O)(=O)[C-]1CC1C=CCl	2.470
COC(=O)c1cc([O])no1	COC(=O)c1cc([O-])no1	3.072
N#C[CH]C(=S)CBr	N#C[CH-]C(=S)CBr	3.316
O=C(O)[CH]C(=O)C(F)F	O=C(O)[CH-]C(=O)C(F)F	3.767
NC(Cl)C(=O)[N]CC(=O)O	NC(Cl)C(=O)[N-]CC(=O)O	4.063
[O]C(=O)CC(=O)C(F)F	O=C([O-])CC(=O)C(F)F	4.220
NC(Cl)C(=O)NCC([O])=O	NC(Cl)C(=O)NCC(=O)[O-]	4.261